## Bond dissociation enthalpies of C#CC(C)(N)C#N (calculated, gas phase, 298.15 K, ±1.8 kJ/mol)

bond: radicals formed, bond dissociation enthalpy (kJ/mol)
C-H: [C]#CC(C)(N)C#N + hydrogen atom ([H]), 561
C-H: C#CC([CH2])(N)C#N + hydrogen atom ([H]), 437
N-H: C#CC(C)([NH])C#N + hydrogen atom ([H]), 434
C-C: [C]#C + C[C](N)C#N, 430
C-C: C#C[C](C)N + [C]#N, 403
C-N: C#C[C](C)C#N + amino radical ([NH2]), 282
C-C: C#C[C](N)C#N + methyl radical ([CH3]), 275